Enthalpies of isomers, computed (isolated molecules, 298.15 K)

C19H30N4O (±1 kcal/mol):

isomer: ΔH relative to the lowest isomer listed (kcal/mol)
- CNC[C@@H]1C[C@@H](C)[C@H](N)CCC[C@]1(N)Oc1cccc(C#CN)c1: 54.8
- C(=C/[C@@H]1CCCN[C@H]2CCCN[C@@H]12)/c1noc(CC2CCCC2)n1: 37.1
- O=C(C[C@@H](CC1CCCCC1)c1nccnn1)[C@H]1CCCNCC1: 31.6
- C=C[C@@H]1CCCC[C@H]1NC(=O)N[C@@H]1CC[C@H](C#N)C[C@H]2CCN[C@@H]21: 0.0

C12H20FN3O2S2 (±0.9 kcal/mol):

- CSCO[C@@]1(NCc2nnco2)[C@H](SC)C[C@@H](C)[C@@H]1F: 26.0
- CC(C)[C@@H](S)[C@](C)(CF)COC(=O)Sc1ncn(C)n1: 0.0

C8H14O2 (±0.2 kcal/mol):

- C=C[C@@H]1CCC[C@H](OC)O1: 1.0
- C=C[C@@H]1CCC[C@@H](OC)O1: 0.0

C10H20ClN7O4S2 (±0.3 kcal/mol):

- N[C@@H](O)CN(N)[C@@]1(N)SCNC[C@@]1(Cl)Cc1conc1S(N)(=O)=O: 6.8
- N[C@@H](O)CN(N)[C@@]1(N)SCNC[C@]1(Cl)Cc1conc1S(N)(=O)=O: 6.3
- N[C@@H](O)CN(N)[C@]1(N)SCNC[C@@]1(Cl)Cc1conc1S(N)(=O)=O: 3.6
- N[C@@H](O)CN(N)[C@]1(N)SCNC[C@]1(Cl)Cc1conc1S(N)(=O)=O: 0.0

C14H18O (±0.7 kcal/mol):

- O=CC[C@@H](CC1CCC1)c1ccccc1: 29.0
- C=CCC[C@@H](CC=O)Cc1ccccc1: 25.4
- C=C(C)[C@@H]1CC[C@@H](Oc2ccccc2)C1: 23.0
- CC(C)CC(=O)c1cccc(C2CC2)c1: 20.9
- CC(C)C/C=C/C(=O)Cc1ccccc1: 14.6
- O=C[C@H]1CC[C@H](Cc2ccccc2)CC1: 3.9
- O=C[C@@H]1CCC[C@H](Cc2ccccc2)C1: 3.7
- O=C(Cc1ccccc1)C1CCCCC1: 0.0

C7H9BO4 (±0.2 kcal/mol):

- C=C/C=C(/B(O)O)C(=O)[C@@H]1CO1: 1.3
- C=C/C=C(\B(O)O)C(=O)[C@@H]1CO1: 0.0

C15H22N4O2 (±0.9 kcal/mol):

- C[C@@H]1CCO[C@@]2(/C=C\c3c[nH]cn3)N[C@H](/C=N/O)C[C@H]2C1: 98.5
- CN(C)[C@@H]1CCC[C@H](Cc2ncco2)[C@H]1Cc1cnno1: 95.8
- CC(C)(C)c1cnnnc1C(=O)O[C@@H]1NC[C@H]2CCC[C@H]21: 78.4
- CC(=O)N[C@@H]1C[C@@H](CNN)N(C)c2c(C(C)=O)cccc21: 57.5
- NC(=O)[C@@]12CC[C@@H](N)C[C@@H]1CC[C@H]2COc1ccncn1: 25.8
- CC(=O)Nc1cc(N)ccc1NC(=O)NC1CCCCC1: 0.0

C16H23N3O4 (±0.3 kcal/mol):

- CCO/C(=C/c1cccc(OCC)c1)O/N=C\[C@@H]1NOC[C@H]1N: 1.8
- CCO/C(=C\c1cccc(OCC)c1)O/N=C/[C@@H]1NOC[C@@H]1N: 1.6
- CCO/C(=C/c1cccc(OCC)c1)O/N=C\[C@@H]1NOC[C@@H]1N: 0.7
- CCO/C(=C/c1cccc(OCC)c1)O/N=C/[C@@H]1NOC[C@H]1N: 0.0